Proton affinities, calculated (gas phase, 298.15 K, from a machine-learned potential, ±0.019 eV):

CC(C)CC(N)O:

| ion formed | atom | proton affinity (eV) |
| --- | --- | --- |
| CC(C)CC([NH3+])O | N | 9.429 |

CC(N)(N)O:

| ion formed | atom | proton affinity (eV) |
| --- | --- | --- |
| CC(N)([NH3+])O | N | 9.444 |

CC(N)(O)B(O)O:

| ion formed | atom | proton affinity (eV) |
| --- | --- | --- |
| CC([NH3+])(O)B(O)O | N | 9.548 |

CC(N)(O)C#N:

| ion formed | atom | proton affinity (eV) |
| --- | --- | --- |
| CC([NH3+])(O)C#N | N | 8.672 |
| CC(N)(O)C#[NH+] | N | 8.195 |

CC(N)(O)C(F)(F)F:

| ion formed | atom | proton affinity (eV) |
| --- | --- | --- |
| CC([NH3+])(O)C(F)(F)F | N | 8.871 |

CC(N)(O)C(F)F:

| ion formed | atom | proton affinity (eV) |
| --- | --- | --- |
| CC([NH3+])(O)C(F)F | N | 9.101 |

CC(N)(O)C1CC1:

| ion formed | atom | proton affinity (eV) |
| --- | --- | --- |
| CC([NH3+])(O)C1CC1 | N | 9.565 |

CC(N)(O)C1CO1:

| ion formed | atom | proton affinity (eV) |
| --- | --- | --- |
| CC([NH3+])(O)C1CO1 | N | 9.349 |

CC(N)(O)C=O:

| ion formed | atom | proton affinity (eV) |
| --- | --- | --- |
| CC([NH3+])(O)C=O | N | 9.117 |

CC(N)(O)CC#N:

| ion formed | atom | proton affinity (eV) |
| --- | --- | --- |
| CC([NH3+])(O)CC#N | N | 9.039 |
| CC(N)(O)CC#[NH+] | N | 8.364 |

CC(N)(O)CCl:

| ion formed | atom | proton affinity (eV) |
| --- | --- | --- |
| CC([NH3+])(O)CCl | N | 9.280 |

CC(N)(O)CN:

| ion formed | atom | proton affinity (eV) |
| --- | --- | --- |
| CC(N)(O)C[NH3+] | N | 9.786 |
| CC([NH3+])(O)CN | N | 9.727 |